Electron affinities of radicals, computed (gas phase, 298.15 K, from a machine-learned potential, ±0.5 kcal/mol):

radical,anion,electron affinity (kcal/mol)
[NH]c1ccc(F)cn1,[NH-]c1ccc(F)cn1,46.9
CN(C=CCl)CC[O],CN(C=CCl)CC[O-],50.3